# Electron affinities of radicals, computed (gas phase, 298.15 K, ±0.02 eV)

{"radical": "CN(C)CC([O])CCl", "anion": "CN(C)CC([O-])CCl", "electron_affinity_ev": 2.376}
{"radical": "CCC#C[CH]C(=O)OC", "anion": "CCC#C[CH-]C(=O)OC", "electron_affinity_ev": 1.820}